Heats of reaction, calculated (isolated molecules, 298.15 K, ±2 to 5 kJ/mol):

{"reaction": "C#CN1CC(C)CC1=O + chlorine, ClCl ⇌ C#CN1CC(C)(Cl)CC1=O + hydrogen chloride, Cl", "type": "chlorination of a saturated carbon", "reaction_enthalpy_kj_per_mol": -128, "gibbs_energy_of_reaction_kj_per_mol": -125}
{"reaction": "C#CN1CC(C)CC1=O + chlorine, ClCl ⇌ C#CN1CC(C)C(Cl)C1=O + hydrogen chloride, Cl", "type": "chlorination of a saturated carbon", "reaction_enthalpy_kj_per_mol": -111, "gibbs_energy_of_reaction_kj_per_mol": -109}
{"reaction": "CC(C)C(C)(C)CN(C)C + methane, C ⇌ propane, CCC + CN(C)CC(C)(C)C", "type": "exchange of groups with methane", "reaction_enthalpy_kj_per_mol": 4, "gibbs_energy_of_reaction_kj_per_mol": -6}
{"reaction": "CC(C)C(C)(C)CN(C)C + methane, C ⇌ isobutane, CC(C)C + CC(C)CN(C)C", "type": "exchange of groups with methane", "reaction_enthalpy_kj_per_mol": -1, "gibbs_energy_of_reaction_kj_per_mol": -11}
{"reaction": "CSCNS(=O)(=O)c1cccc(C=O)c1 + hydrogen, [H][H] ⇌ CSCNS(=O)(=O)c1cccc(CO)c1", "type": "hydrogenation of the C=O bond", "reaction_enthalpy_kj_per_mol": -63, "gibbs_energy_of_reaction_kj_per_mol": -27}
{"reaction": "CSCNS(=O)(=O)c1cccc(C=O)c1 + chlorine, ClCl ⇌ CSCNS(=O)(=O)c1ccc(Cl)c(C=O)c1 + hydrogen chloride, Cl", "type": "chlorination of the aromatic ring", "reaction_enthalpy_kj_per_mol": -111, "gibbs_energy_of_reaction_kj_per_mol": -109}
{"reaction": "OCCONc1ccsc1 + chlorine, ClCl ⇌ OC(Cl)CONc1ccsc1 + hydrogen chloride, Cl", "type": "chlorination of a saturated carbon", "reaction_enthalpy_kj_per_mol": -134, "gibbs_energy_of_reaction_kj_per_mol": -131}
{"reaction": "OCCONc1ccsc1 + chlorine, ClCl ⇌ OCC(Cl)ONc1ccsc1 + hydrogen chloride, Cl", "type": "chlorination of a saturated carbon", "reaction_enthalpy_kj_per_mol": -139, "gibbs_energy_of_reaction_kj_per_mol": -137}
{"reaction": "N#Cc1cccnc1C(F)(F)F + water, O ⇌ NC(=O)c1cccnc1C(F)(F)F", "type": "addition of water to the C≡N bond", "reaction_enthalpy_kj_per_mol": -79, "gibbs_energy_of_reaction_kj_per_mol": -30}
{"reaction": "N#Cc1cccnc1C(F)(F)F + chlorine, ClCl ⇌ N#Cc1c(Cl)ccnc1C(F)(F)F + hydrogen chloride, Cl", "type": "chlorination of the aromatic ring", "reaction_enthalpy_kj_per_mol": -111, "gibbs_energy_of_reaction_kj_per_mol": -109}
{"reaction": "CC(C)C1C=CCCC1[Si](C)(C)C + chlorine, ClCl ⇌ CC(C)C1C=CCC(Cl)C1[Si](C)(C)C + hydrogen chloride, Cl", "type": "chlorination of a saturated carbon", "reaction_enthalpy_kj_per_mol": -136, "gibbs_energy_of_reaction_kj_per_mol": -133}
{"reaction": "CC(C)C1C=CCCC1[Si](C)(C)C + hydrogen chloride, Cl ⇌ CC(C)C1CC(Cl)CCC1[Si](C)(C)C", "type": "addition of hydrogen chloride to the C=C bond", "reaction_enthalpy_kj_per_mol": -69, "gibbs_energy_of_reaction_kj_per_mol": -22}
{"reaction": "[N-]=[N+]=NCC[SiH3] + acetylene, C#C ⇌ [SiH3]CCn1ccnn1", "type": "addition of acetylene to the azide", "reaction_enthalpy_kj_per_mol": -275, "gibbs_energy_of_reaction_kj_per_mol": -223}
{"reaction": "[N-]=[N+]=NCC[SiH3] + chlorine, ClCl ⇌ [N-]=[N+]=NCC([SiH3])Cl + hydrogen chloride, Cl", "type": "chlorination of a saturated carbon", "reaction_enthalpy_kj_per_mol": -113, "gibbs_energy_of_reaction_kj_per_mol": -109}
{"reaction": "Nc1ccc2cccc(Cc3ccccc3)c2c1 + nitric acid, O[N+](=O)[O-] ⇌ Nc1ccc2c([N+](=O)[O-])ccc(Cc3ccccc3)c2c1 + water, O", "type": "nitration of the aromatic ring with nitric acid", "reaction_enthalpy_kj_per_mol": -116, "gibbs_energy_of_reaction_kj_per_mol": -109}
{"reaction": "Nc1ccc2cccc(Cc3ccccc3)c2c1 + chlorine, ClCl ⇌ Nc1ccc2ccc(Cl)c(Cc3ccccc3)c2c1 + hydrogen chloride, Cl", "type": "chlorination of the aromatic ring", "reaction_enthalpy_kj_per_mol": -123, "gibbs_energy_of_reaction_kj_per_mol": -121}